Computed conformers (gas phase, atoms numbered as in the SMILES, hydrogens last, ±0.1 kcal/mol)

CC(C)c1cc(P(C)C)[nH]n1

conformer	shape	ΔE (kcal/mol)
1	C1-C2-C4-C5 -62°; C5-C6-P7-C8 -51°	0.00
2	C1-C2-C4-C5 -96°; C5-C6-P7-C8 -53°	0.16
3	C1-C2-C4-C5 -118°; C5-C6-P7-C8 -51°	0.23
4	C1-C2-C4-C5 92°; C5-C6-P7-C8 48°	0.28

C=Cc1ccc(F)[nH]1

conformer	shape	ΔE (kcal/mol)
1	C1-C2-C3-C4 -180°	0.00
2	C1-C2-C3-C4 0°	1.55

C=C(/C=C/c1ccncc1)C(C)(C)C

conformer	shape	ΔE (kcal/mol)
1	C1-C2-C3-C4 -39°; C3-C4-C5-C6 -11°; C1-C2-C11-C12 -114°	0.00
2	C1-C2-C3-C4 39°; C3-C4-C5-C6 -179°; C1-C2-C11-C12 -5°	0.05
3	C1-C2-C3-C4 -40°; C3-C4-C5-C6 -20°; C1-C2-C11-C12 123°	0.09
4	C1-C2-C3-C4 178°; C3-C4-C5-C6 164°; C1-C2-C11-C12 -117°	0.98